Enthalpies of homolysis of CCCOC(=O)COC, calculated (isolated molecules, 298.15 K, machine-learned potential, ±0.02 eV)

bond  radicals formed                           enthalpy of homolysis (eV)
C-O   [CH2]C(=O)OCCC + C[O] (methoxy radical)   3.446
C-O   CCCOC(=O)C[O] + [CH3] (methyl radical)    3.685
C-C   CCCO[C]=O + [CH2]OC                       3.785
C-H   CCCOC(=O)[CH]OC + [H] (hydrogen atom)     3.820
C-C   [CH2]C (ethyl radical) + [CH2]OC(=O)COC   3.876
C-C   [CH3] (methyl radical) + [CH2]COC(=O)COC  3.937
C-O   [CH2]CC + COCC([O])=O                     3.939
C-H   [CH2]OCC(=O)OCCC + [H] (hydrogen atom)    4.221
C-H   CC[CH]OC(=O)COC + [H] (hydrogen atom)     4.263
C-O   CCC[O] + COC[C]=O                         4.296
C-H   C[CH]COC(=O)COC + [H] (hydrogen atom)     4.312
C-H   [CH2]CCOC(=O)COC + [H] (hydrogen atom)    4.415